# Conformers of CC(=O)[C@@](N)(O)CCO, calculated (isolated molecules, atoms numbered as in the SMILES, hydrogens last, ±0.004 eV)

conformer: shape | energy above the lowest (eV)
1: C1-C2-C4-N5 62°; C2-C4-N5-H13 -172°; C2-C4-O6-H15 -2°; C2-C4-C7-C8 -169°; C4-C7-C8-O9 72°; hydrogen bond O6-H···O3 1.92 Å; hydrogen bond O9-H···O6 1.96 Å | 0.000
2: C1-C2-C4-N5 61°; C2-C4-N5-H13 -167°; C2-C4-O6-H15 -4°; C2-C4-C7-C8 -166°; C4-C7-C8-O9 -70°; hydrogen bond N5-H···O9 2.12 Å; hydrogen bond O6-H···O3 1.93 Å | 0.022
3: C1-C2-C4-N5 -144°; C2-C4-N5-H13 77°; C2-C4-O6-H15 157°; C2-C4-C7-C8 177°; C4-C7-C8-O9 63°; hydrogen bond O6-H···O9 1.88 Å | 0.060
4: C1-C2-C4-N5 -151°; C2-C4-N5-H13 -25°; C2-C4-O6-H15 -97°; C2-C4-C7-C8 -174°; C4-C7-C8-O9 -68°; hydrogen bond N5-H···O3 2.16 Å; hydrogen bond N5-H···O9 2.09 Å | 0.093
5: C1-C2-C4-N5 22°; C2-C4-N5-H13 180°; C2-C4-O6-H15 29°; C2-C4-C7-C8 58°; C4-C7-C8-O9 -69°; hydrogen bond O6-H···O3 2.06 Å | 0.109